**Calculated isomers (isolated molecules, 298.15 K)**

C9H10F3NO (±0.01 eV):

{"isomer": "C=C[C@@H](C#N)C[C@H](C=C)OC(F)(F)F", "relative_enthalpy_ev": 0.052}
{"isomer": "C=C[C@@H](C#N)C[C@@H](C=C)OC(F)(F)F", "relative_enthalpy_ev": 0.000}

C6H10N2O2 (±0.009 eV):

{"isomer": "C/C=N\\C(=O)CNC(C)=O", "relative_enthalpy_ev": 0.032}
{"isomer": "C/C=N/C(=O)CNC(C)=O", "relative_enthalpy_ev": 0.000}

C5H8ClNO (±0.008 eV):

{"isomer": "CC(=O)C[C@@H]1C[N@]1Cl", "relative_enthalpy_ev": 0.001}
{"isomer": "CC(=O)C[C@@H]1C[N@@]1Cl", "relative_enthalpy_ev": 0.000}

C9H12F2N2O2 (±0.03 eV):

{"isomer": "COc1c(CO)cccc1N(N)C(F)F", "relative_enthalpy_ev": 1.583}
{"isomer": "CCOC(F)(F)c1cc(N)cnc1CO", "relative_enthalpy_ev": 0.000}